**Calculated electron affinities of radicals (gas phase, 298.15 K, from a machine-learned potential, ±0.5 kcal/mol)**

| radical | anion | electron affinity (kcal/mol) |
| --- | --- | --- |
| [CH2]C(=O)OCC(N)COC(C)=O | [CH2-]C(=O)OCC(N)COC(C)=O | 46.8 |
| CC(=O)OCC([NH])COC(C)=O | CC(=O)OCC([NH-])COC(C)=O | 33.6 |
| [CH2]C(=O)OCC(N)CS(C)(=O)=O | [CH2-]C(=O)OCC(N)CS(C)(=O)=O | 55.8 |
| CC(=O)OCC([NH])CS(C)(=O)=O | CC(=O)OCC([NH-])CS(C)(=O)=O | 44.5 |
| [CH2]S(=O)(=O)CC(N)COC(C)=O | [CH2-]S(=O)(=O)CC(N)COC(C)=O | 58.1 |
| [CH2]C(=O)OCC(N)Cc1ccccc1 | [CH2-]C(=O)OCC(N)Cc1ccccc1 | 47.4 |
| CC(=O)OCC([NH])Cc1ccccc1 | CC(=O)OCC([NH-])Cc1ccccc1 | 31.2 |
| CC(C)(C)CC(N)[CH]C(=O)O | CC(C)(C)CC(N)[CH-]C(=O)O | 45.0 |
| CC(C)(C)CC(N)CC([O])=O | CC(C)(C)CC(N)CC(=O)[O-] | 83.6 |
| CC(C)(C)CC([NH])CC=O | CC(C)(C)CC([NH-])CC=O | 31.5 |
| CC(C)(C)CC(N)[CH]C=O | CC(C)(C)CC(N)[CH-]C=O | 47.7 |
| CC(C)(C)CC([NH])CS | CC(C)(C)CC([NH-])CS | 31.8 |
| CC(C)(C)CC(N)C[S] | CC(C)(C)CC(N)C[S-] | 52.7 |
| CC(C)(C)CC([NH])CS(C)(=O)=O | CC(C)(C)CC([NH-])CS(C)(=O)=O | 36.3 |
| CC(C)(C)CC(N)[CH]S(C)(=O)=O | CC(C)(C)CC(N)[CH-]S(C)(=O)=O | 50.9 |
| [CH2]S(=O)(=O)CC(N)CC(C)(C)C | [CH2-]S(=O)(=O)CC(N)CC(C)(C)C | 55.8 |